Calculated bonds broken and formed (gas phase, 298.15 K, bond dissociation enthalpies in kJ/mol, ±1.8 kJ/mol):

C1=CNC=CC1 + water, O -> OC1C=CNC=C1 + hydrogen, [H][H]: ΔH 60 kJ/mol
  broken: C-H in C1=CNC=CC1 298, O-H in water, O 496
  formed: C-O in OC1C=CNC=C1 299, H-H in hydrogen, [H][H] 435